Calculated conformers of C#CC/C=C/[C@H]1C[C@H]1C(C)C (isolated molecules, atoms numbered as in the SMILES, hydrogens last, from a machine-learned potential, ±0.004 eV)

conformer: shape | energy above the lowest (eV)
1: C2-C3-C4-C5 -1°; C4-C5-C6-C7 147°; C7-C8-C9-C10 -85° | 0.000
2: C2-C3-C4-C5 -121°; C4-C5-C6-C7 150°; C7-C8-C9-C10 150° | 0.028
3: C2-C3-C4-C5 123°; C4-C5-C6-C7 148°; C7-C8-C9-C10 -85° | 0.033
4: C2-C3-C4-C5 0°; C4-C5-C6-C7 17°; C7-C8-C9-C10 153° | 0.036
5: C2-C3-C4-C5 120°; C4-C5-C6-C7 15°; C7-C8-C9-C10 155° | 0.048